# Tautomers (computed, gas phase, 298.15 K, ±2 kJ/mol)

tautomer A	tautomer B	ΔH (A to B) (kJ/mol)	ΔG (A to B) (kJ/mol)
CC(=O)NC1OC1c1ccccc1	C=C(O)NC1OC1c1ccccc1	99.2	101.8
CC(=O)NC1OC1c1ccccc1	CC(O)=NC1OC1c1ccccc1	35.4	39.4
Nc1ncnc2c1CC(CO)C2	N=c1[nH]cnc2c1CC(CO)C2	49.9	50.3
Nc1ncnc2c1CC(CO)C2	N=c1nc[nH]c2c1CC(CO)C2	71.5	71.0
COCCC(=O)Br	COCC=C(O)Br	72.9	75.7
C#CCC(=O)NCF	C#CCC(O)=NCF	62.5	63.2
C#CCC(=O)NCF	C#CC=C(O)NCF	63.0	64.6